Computed conformers (gas phase, atoms numbered as in the SMILES, hydrogens last, machine-learned potential, ±0.1 kcal/mol)

**O=C(CCC(=O)B(O)O)OC(F)(F)F**

conformer,shape,energy above the lowest (kcal/mol)
1,O1-C2-C3-C4 1°; C2-C3-C4-C5 74°; C3-C4-C5-O6 66°; C4-C5-B7-O8 -152°; C5-B7-O8-H19 -5°; hydrogen bond O9-H···O1 2.00 Å,0.00
2,O1-C2-C3-C4 96°; C2-C3-C4-C5 -64°; C3-C4-C5-O6 -90°; C4-C5-B7-O8 5°; C5-B7-O8-H19 -177°,0.09
3,O1-C2-C3-C4 110°; C2-C3-C4-C5 167°; C3-C4-C5-O6 103°; C4-C5-B7-O8 175°; C5-B7-O8-H19 0°; hydrogen bond O8-H···O6 2.28 Å,4.10
4,O1-C2-C3-C4 -97°; C2-C3-C4-C5 178°; C3-C4-C5-O6 103°; C4-C5-B7-O8 1°; C5-B7-O8-H19 -179°,7.63

**CC(=O)C[C@@H](O)CN**

conformer,shape,energy above the lowest (kcal/mol)
1,C1-C2-C4-C5 173°; C2-C4-C5-O6 61°; C4-C5-O6-H15 -63°; C4-C5-C7-N8 179°; C5-C7-N8-H18 -63°; hydrogen bond O6-H···O3 2.08 Å,0.00
2,C1-C2-C4-C5 173°; C2-C4-C5-O6 62°; C4-C5-O6-H15 -65°; C4-C5-C7-N8 175°; C5-C7-N8-H18 176°; hydrogen bond O6-H···O3 2.09 Å,0.06
3,C1-C2-C4-C5 -134°; C2-C4-C5-O6 -52°; C4-C5-O6-H15 27°; C4-C5-C7-N8 -55°; C5-C7-N8-H18 178°; hydrogen bond O6-H···O3 1.87 Å,0.24
4,C1-C2-C4-C5 -178°; C2-C4-C5-O6 167°; C4-C5-O6-H15 163°; C4-C5-C7-N8 -175°; C5-C7-N8-H18 -80°; hydrogen bond O6-H···N8 2.18 Å,0.44
5,C1-C2-C4-C5 171°; C2-C4-C5-O6 62°; C4-C5-O6-H15 -62°; C4-C5-C7-N8 -64°; C5-C7-N8-H18 -50°; hydrogen bond O6-H···O3 2.06 Å,0.67

**CN1CCO[C@@H](C#N)C1**

conformer,shape,energy above the lowest (kcal/mol)
1,C1 on N2 equatorial; C7 on C6 axial,0.00
2,C1 on N2 equatorial; C7 on C6 equatorial,0.34
3,C1 on N2 axial; C7 on C6 axial,3.53
4,C1 on N2 axial; C7 on C6 equatorial,3.98

**COC(=O)n1cnc(OC(=O)[C@@H]2N[C@H](C=O)NC[C@@H]2C#N)c1**

conformer,shape,energy above the lowest (kcal/mol)
1,C1-O2-C3-O4 0°; O2-C3-N5-C6 -1°; N7-C8-O9-C10 -179°; C8-O9-C10-O11 2°; O9-C10-C12-N13 162°; C10 on C12 equatorial; C15 on C14 equatorial; C20 on C19 axial,0.00
2,C1-O2-C3-O4 0°; O2-C3-N5-C6 -179°; N7-C8-O9-C10 178°; C8-O9-C10-O11 -2°; O9-C10-C12-N13 16°; C10 on C12 equatorial; C15 on C14 equatorial; C20 on C19 axial,1.19
3,C1-O2-C3-O4 0°; O2-C3-N5-C6 -179°; N7-C8-O9-C10 91°; C8-O9-C10-O11 3°; O9-C10-C12-N13 -27°; C10 on C12 equatorial; C15 on C14 equatorial; C20 on C19 axial,1.31